# Reaction enthalpies from bond strengths, computed (isolated molecules, 298.15 K, bond dissociation enthalpies in kcal/mol, ±0.5 kcal/mol)

CCC(=O)C(O)[Si](C)(C)C + hydrogen peroxide, OO -> propionic acid, CCC(=O)O + C[Si](C)(C)C(O)O: ΔH -70.9 kcal/mol
  broken: C-C in CCC(=O)C(O)[Si](C)(C)C 79.5, O-O in hydrogen peroxide, OO 50.1
  formed: C-O in propionic acid, CCC(=O)O 109.4, C-O in C[Si](C)(C)C(O)O 91.1

CCC(O)C(C)=O + ammonia, N -> acetamide, CC(N)=O + 1-propanol, CCCO: ΔH -3.6 kcal/mol
  broken: C-C in CCC(O)C(C)=O 82.3, N-H in ammonia, N 107.2
  formed: C-N in acetamide, CC(N)=O 98.0, C-H in 1-propanol, CCCO 95.1

CCCC(=O)C(O)C(C)C + methane, C -> isobutane, CC(C)C + CCCC(=O)CO: ΔH 6.4 kcal/mol
  broken: C-C in CCCC(=O)C(O)C(C)C 70.9, C-H in methane, C 104.7
  formed: C-C in isobutane, CC(C)C 88.2, C-H in CCCC(=O)CO 81.0